Proton affinities (computed, isolated molecules, 298.15 K, ±1.8 kJ/mol):

CC(=O)OC(C=O)CN

ion formed            atom  proton affinity (kJ/mol)
CC(=O)OC(C=O)C[NH3+]  N     923.8

CC(C)C(C)C=O

ion formed        atom  proton affinity (kJ/mol)
CC(C)C(C)C=[OH+]  O     807.6

CC(C=O)B(O)O

ion formed        atom  proton affinity (kJ/mol)
CC(C=[OH+])B(O)O  O     825.6

CC(C=O)C(=O)O

ion formed         atom  proton affinity (kJ/mol)
CC(C=O)C(O)=[OH+]  O     829.4

CC(C=O)C(C)(C)C

ion formed           atom  proton affinity (kJ/mol)
CC(C=[OH+])C(C)(C)C  O     815.3

CC(C=O)C1CCC1

ion formed         atom  proton affinity (kJ/mol)
CC(C=[OH+])C1CCC1  O     810.0

CC(C=O)CBr

ion formed      atom  proton affinity (kJ/mol)
CC(C=[OH+])CBr  O     796.4

CC(C=O)CC#N

ion formed       atom  proton affinity (kJ/mol)
CC(C=O)CC#[NH+]  N     808.3
CC(C=[OH+])CC#N  O     769.6